**Enthalpies of isomers of C10H9NO5, computed (isolated molecules, 298.15 K, from a machine-learned potential, ±3 kJ/mol)**

isomer: relative enthalpy (kJ/mol)
NC(=O)c1cccc(C(=O)OCC(=O)O)c1: 0
O=C(/C=C(\O)[N+](=O)[O-])COc1ccccc1: 484